## Computed reaction thermochemistry (isolated molecules, 298.15 K, ±3 kJ/mol)

reaction	heat of reaction (kJ/mol)	ΔG (kJ/mol)
CC1CCC(S)CC1 + chlorine, ClCl ⇌ CC1(Cl)CCC(S)CC1 + hydrogen chloride, Cl	-141.7	-137.5